Conformers, calculated (gas phase, atoms numbered as in the SMILES, hydrogens last, ±0.4 kJ/mol)

**CN(C)CC(=O)P(C)C**

conformer: shape | ΔE (kJ/mol)
1: C1-N2-C4-C5 163°; N2-C4-C5-O6 145°; C4-C5-P7-C8 -156° | 0.0
2: C1-N2-C4-C5 160°; N2-C4-C5-O6 141°; C4-C5-P7-C8 83° | 7.4
3: C1-N2-C4-C5 -74°; N2-C4-C5-O6 92°; C4-C5-P7-C8 49° | 9.0
4: C1-N2-C4-C5 63°; N2-C4-C5-O6 8°; C4-C5-P7-C8 -50° | 10.3
5: C1-N2-C4-C5 -169°; N2-C4-C5-O6 10°; C4-C5-P7-C8 177° | 13.4

**O=C(NC1CCCCC1)c1cnoc1**

1: O1-C2-N3-C4 4°; C2-N3-C4-C5 -157°; O1-C2-C10-C11 176°; N3 on C4 equatorial | 0.0
2: O1-C2-N3-C4 -2°; C2-N3-C4-C5 -78°; O1-C2-C10-C11 -179°; N3 on C4 axial | 3.7
3: O1-C2-N3-C4 0°; C2-N3-C4-C5 -63°; O1-C2-C10-C11 -180°; N3 on C4 equatorial | 7.4
4: O1-C2-N3-C4 178°; C2-N3-C4-C5 -84°; O1-C2-C10-C11 10°; N3 on C4 equatorial | 14.6
5: O1-C2-N3-C4 149°; C2-N3-C4-C5 167°; O1-C2-C10-C11 145°; N3 on C4 equatorial | 17.1

**COc1nonc1[C@@H](CBr)C(=O)Nc1cnncn1**

1: C1-O2-C3-N4 -2°; N6-C7-C8-C9 145°; C7-C8-C9-Br10 -59°; C7-C8-C11-O12 -129°; C8-C11-N13-C14 179° | 0.0
2: C1-O2-C3-N4 0°; N6-C7-C8-C9 -24°; C7-C8-C9-Br10 -69°; C7-C8-C11-O12 -116°; C8-C11-N13-C14 -176° | 0.8
3: C1-O2-C3-N4 2°; N6-C7-C8-C9 -64°; C7-C8-C9-Br10 -61°; C7-C8-C11-O12 148°; C8-C11-N13-C14 -178°; hydrogen bond N13-H···N6 2.08 Å | 2.0
4: C1-O2-C3-N4 0°; N6-C7-C8-C9 128°; C7-C8-C9-Br10 -58°; C7-C8-C11-O12 129°; C8-C11-N13-C14 -179° | 3.9
5: C1-O2-C3-N4 1°; N6-C7-C8-C9 131°; C7-C8-C9-Br10 -167°; C7-C8-C11-O12 -104°; C8-C11-N13-C14 -176° | 5.9

**C(=C/[C@@H]1C[C@@H]1C1CC1)/C1CC1**

1: C1-C2-C3-C4 -146°; C4-C5-C6-C7 1°; C2-C1-C9-C10 -146° | 0.0
2: C1-C2-C3-C4 -152°; C4-C5-C6-C7 -176°; C2-C1-C9-C10 -145° | 2.0
3: C1-C2-C3-C4 -51°; C4-C5-C6-C7 180°; C2-C1-C9-C10 140° | 4.5
4: C1-C2-C3-C4 -155°; C4-C5-C6-C7 72°; C2-C1-C9-C10 -121° | 5.4
5: C1-C2-C3-C4 -166°; C4-C5-C6-C7 114°; C2-C1-C9-C10 -48° | 6.6

**C(=C/[C@@H]1C[C@H]1C1CC1)/C1CC1**

1: C1-C2-C3-C4 -143°; C4-C5-C6-C7 -57°; C2-C1-C9-C10 124° | 0.0
2: C1-C2-C3-C4 -49°; C4-C5-C6-C7 54°; C2-C1-C9-C10 -153° | 1.1
3: C1-C2-C3-C4 -157°; C4-C5-C6-C7 -113°; C2-C1-C9-C10 -50° | 1.2
4: C1-C2-C3-C4 -51°; C4-C5-C6-C7 -179°; C2-C1-C9-C10 -149° | 2.4

**C(=C\[C@@H]1C[C@@H]1C1CC1)/C1CC1**

1: C1-C2-C3-C4 -147°; C4-C5-C6-C7 73°; C2-C1-C9-C10 94° | 0.0
2: C1-C2-C3-C4 -148°; C4-C5-C6-C7 -174°; C2-C1-C9-C10 -22° | 2.9
3: C1-C2-C3-C4 -25°; C4-C5-C6-C7 68°; C2-C1-C9-C10 -20° | 4.6
4: C1-C2-C3-C4 -13°; C4-C5-C6-C7 -178°; C2-C1-C9-C10 -15° | 4.8
5: C1-C2-C3-C4 -28°; C4-C5-C6-C7 68°; C2-C1-C9-C10 24° | 6.1